Conformers (computed, gas phase, atoms numbered as in the SMILES, hydrogens last, ±0.004 eV)

C#CCOc1nnc(C(=O)OC)[nH]1

| conformer | shape | energy above the lowest (eV) |
| --- | --- | --- |
| 1 | C2-C3-O4-C5 180°; C3-O4-C5-N6 0°; N7-C8-C9-O10 180°; C8-C9-O11-C12 -180° | 0.000 |
| 2 | C2-C3-O4-C5 -79°; C3-O4-C5-N6 -9°; N7-C8-C9-O10 180°; C8-C9-O11-C12 -180° | 0.015 |
| 3 | C2-C3-O4-C5 179°; C3-O4-C5-N6 0°; N7-C8-C9-O10 -1°; C8-C9-O11-C12 180° | 0.087 |
| 4 | C2-C3-O4-C5 -79°; C3-O4-C5-N6 -9°; N7-C8-C9-O10 -1°; C8-C9-O11-C12 180° | 0.103 |

C#CCOc1nnn(C(=O)Nc2ccccc2)n1

| conformer | shape | energy above the lowest (eV) |
| --- | --- | --- |
| 1 | C2-C3-O4-C5 -74°; C3-O4-C5-N6 174°; N7-N8-C9-O10 179°; N8-C9-N11-C12 180°; C9-N11-C12-C13 -3° | 0.000 |
| 2 | C2-C3-O4-C5 -74°; C3-O4-C5-N6 -10°; N7-N8-C9-O10 0°; N8-C9-N11-C12 179°; C9-N11-C12-C13 179°; hydrogen bond N11-H···N18 2.12 Å | 0.001 |
| 3 | C2-C3-O4-C5 -180°; C3-O4-C5-N6 -180°; N7-N8-C9-O10 -180°; N8-C9-N11-C12 -180°; C9-N11-C12-C13 0° | 0.002 |
| 4 | C2-C3-O4-C5 -180°; C3-O4-C5-N6 0°; N7-N8-C9-O10 0°; N8-C9-N11-C12 180°; C9-N11-C12-C13 0°; hydrogen bond N11-H···N18 2.13 Å | 0.008 |
| 5 | C2-C3-O4-C5 -73°; C3-O4-C5-N6 177°; N7-N8-C9-O10 3°; N8-C9-N11-C12 -178°; C9-N11-C12-C13 179°; hydrogen bond N11-H···N18 2.14 Å | 0.017 |

C#CC[P@](C)[C@H](NN)Oc1cc(N)cs1

| conformer | shape | energy above the lowest (eV) |
| --- | --- | --- |
| 1 | C2-C3-P4-C5 46°; C3-P4-C6-N7 -72°; P4-C6-N7-N8 -70°; C6-N7-N8-H24 84°; P4-C6-O9-C10 -170° | 0.000 |
| 2 | C2-C3-P4-C5 45°; C3-P4-C6-N7 -79°; P4-C6-N7-N8 -70°; C6-N7-N8-H24 -35°; P4-C6-O9-C10 -109° | 0.076 |
| 3 | C2-C3-P4-C5 -66°; C3-P4-C6-N7 -55°; P4-C6-N7-N8 -56°; C6-N7-N8-H24 162°; P4-C6-O9-C10 -170° | 0.118 |
| 4 | C2-C3-P4-C5 175°; C3-P4-C6-N7 179°; P4-C6-N7-N8 168°; C6-N7-N8-H24 83°; P4-C6-O9-C10 -133° | 0.155 |

C#CC[P@](C)[C@H]1CC[C@@H]2CCCC[C@@]21Cl

| conformer | shape | energy above the lowest (eV) |
| --- | --- | --- |
| 1 | C2-C3-P4-C5 172°; C3-P4-C6-C7 73°; C8 on C9 equatorial; Cl15 on C14 equatorial; C6 on C14 axial | 0.000 |
| 2 | C2-C3-P4-C5 55°; C3-P4-C6-C7 161°; C8 on C9 axial; Cl15 on C14 axial; C6 on C14 equatorial | 0.007 |
| 3 | C2-C3-P4-C5 -65°; C3-P4-C6-C7 73°; C8 on C9 equatorial; Cl15 on C14 equatorial; C6 on C14 axial | 0.056 |
| 4 | C2-C3-P4-C5 -68°; C3-P4-C6-C7 159°; C8 on C9 axial; Cl15 on C14 axial; C6 on C14 equatorial | 0.079 |
| 5 | C2-C3-P4-C5 -68°; C3-P4-C6-C7 154°; C8 on C9 equatorial; Cl15 on C14 equatorial; C6 on C14 axial | 0.093 |

C#CC[P@](C)[C@H]1NCCN1C#Cc1nncc(NC(C)=O)n1

| conformer | shape | energy above the lowest (eV) |
| --- | --- | --- |
| 1 | C2-C3-P4-C5 53°; C3-P4-C6-N7 -177°; C16-C17-N18-C19 0°; C17-N18-C19-C20 -178° | 0.000 |
| 2 | C2-C3-P4-C5 168°; C3-P4-C6-N7 -97°; C16-C17-N18-C19 1°; C17-N18-C19-C20 178° | 0.023 |
| 3 | C2-C3-P4-C5 57°; C3-P4-C6-N7 167°; C16-C17-N18-C19 0°; C17-N18-C19-C20 180° | 0.026 |
| 4 | C2-C3-P4-C5 54°; C3-P4-C6-N7 167°; C16-C17-N18-C19 0°; C17-N18-C19-C20 179° | 0.027 |
| 5 | C2-C3-P4-C5 57°; C3-P4-C6-N7 166°; C16-C17-N18-C19 0°; C17-N18-C19-C20 -178° | 0.029 |